Computed bond dissociation enthalpies of CC(C)C1CCCC1C(=O)O (gas phase, 298.15 K, ±0.02 eV):

bond	radicals formed	bond dissociation enthalpy (eV)
C-C	isopropyl radical, C[CH]C + O=C(O)C1[CH]CCC1	3.700
C-C	methyl radical, [CH3] + C[CH]C1CCCC1C(=O)O	3.836
C-H	CC(C)C1CCC[C]1C(=O)O + hydrogen atom, [H]	3.885
C-C	CC(C)C1[CH]CCC1 + O=[C]O	3.915
C-H	CC(C)[C]1CCCC1C(=O)O + hydrogen atom, [H]	4.142
C-H	CC(C)C1C[CH]CC1C(=O)O + hydrogen atom, [H]	4.205
C-H	CC(C)C1CC[CH]C1C(=O)O + hydrogen atom, [H]	4.207
C-H	CC(C)C1[CH]CCC1C(=O)O + hydrogen atom, [H]	4.208
C-H	C[C](C)C1CCCC1C(=O)O + hydrogen atom, [H]	4.211
C-H	[CH2]C(C)C1CCCC1C(=O)O + hydrogen atom, [H]	4.427
O-H	CC(C)C1CCCC1C([O])=O + hydrogen atom, [H]	4.718
C-O	CC(C)C1CCCC1[C]=O + hydroxyl radical, [OH]	4.734